Relaxed molecules: calculated positions (Å); atoms in the order of the SMILES, hydrogens last

atom	x (Å)	y (Å)	z (Å)
C1	-2.836	0.307	0.577
N2	-1.426	0.628	0.682
C3	-0.967	0.935	2.023
C4	-0.644	0.454	-0.408
O5	-1.084	0.032	-1.471
C6	0.836	0.807	-0.305
C7	1.634	-0.392	0.176
O8	1.671	-0.716	1.343
C9	2.366	-1.200	-0.845
C10	1.752	-1.450	-2.159
O11	2.813	-0.511	-2.011
H12	-3.410	1.050	1.130
H13	-3.042	-0.678	0.998
H14	-3.127	0.314	-0.467
H15	-1.266	0.134	2.699
H16	-1.417	1.866	2.369
H17	0.112	1.004	2.068
H18	1.022	1.632	0.376
H19	1.153	1.089	-1.305
H20	3.059	-1.919	-0.428
H21	2.021	-2.365	-2.670
H22	0.781	-1.023	-2.374

Bonds of each atom but hydrogen, with their lengths:
C1: N2 1.450, H12 1.090, H13 1.091, H14 1.084
N2: C1 1.450, C3 1.450, C4 1.353
C3: N2 1.450, H15 1.090, H16 1.090, H17 1.082
C4: N2 1.353, O5 1.225, C6 1.525
O5: C4 1.225
C6: C4 1.525, C7 1.518, H18 1.086, H19 1.086
C7: C6 1.518, O8 1.212, C9 1.494
O8: C7 1.212
C9: C7 1.494, C10 1.472, O11 1.426, H20 1.082
C10: C9 1.472, O11 1.425, H21 1.082, H22 1.082
O11: C9 1.426, C10 1.425

Double bonds: C4=O5, C7=O8

SMILES: CN(C)C(=O)CC(=O)[C@H]1CO1


atom	x (Å)	y (Å)	z (Å)
C1	-0.006	-0.958	1.436
C2	-0.681	-0.031	0.454
O3	-1.428	-0.829	-0.450
C4	0.310	0.821	-0.333
N5	1.218	0.084	-1.177
O6	-0.497	1.656	-1.148
H7	0.604	-0.394	2.140
H8	0.628	-1.670	0.908
H9	-0.754	-1.516	1.994
H10	-1.348	0.654	0.986
H11	-1.813	-0.221	-1.089
H12	0.903	1.426	0.362
H13	2.045	-0.198	-0.672
H14	0.758	-0.746	-1.532
H15	0.061	1.922	-1.883

Bonds of each atom but hydrogen, with their lengths:
C1: C2 1.510, H7 1.089, H8 1.090, H9 1.087
C2: C1 1.510, O3 1.418, C4 1.526, H10 1.094
O3: C2 1.418, H11 0.962
C4: C2 1.526, N5 1.442, O6 1.419, H12 1.096
N5: C4 1.442, H13 1.009, H14 1.013
O6: C4 1.419, H15 0.960

SMILES: C[C@H](O)[C@@H](N)O


atom	x (Å)	y (Å)	z (Å)
O1	-0.716	-1.308	-0.673
C2	0.443	-1.327	-0.321
O3	1.496	-1.458	-1.110
C4	1.223	-1.658	-2.516
C5	0.705	-0.419	-3.224
O6	-0.698	-0.331	-3.293
O7	0.863	-1.220	0.932
C8	-0.185	-0.980	1.901
C9	-0.547	0.461	1.994
C10	-0.138	1.337	2.964
C11	-0.651	2.647	2.782
C12	-1.441	2.737	1.671
S13	-1.565	1.244	0.849
H14	2.196	-1.941	-2.909
H15	0.524	-2.484	-2.634
H16	1.057	-0.447	-4.254
H17	1.147	0.463	-2.746
H18	-1.037	-0.536	-2.414
H19	0.247	-1.303	2.844
H20	-1.038	-1.603	1.651
H21	0.508	1.043	3.779
H22	-0.444	3.478	3.438
H23	-1.952	3.605	1.291

Bonds of each atom but hydrogen, with their lengths:
O1: C2 1.211
C2: O1 1.211, O3 1.322, O7 1.326
O3: C2 1.322, C4 1.446
C4: O3 1.446, C5 1.518, H14 1.087, H15 1.088
C5: C4 1.518, O6 1.407, H16 1.089, H17 1.096
O6: C5 1.407, H18 0.964
O7: C2 1.326, C8 1.447
C8: O7 1.447, C9 1.489, H19 1.086, H20 1.085
C9: C8 1.489, C10 1.370, S13 1.721
C10: C9 1.370, C11 1.419, H21 1.081
C11: C10 1.419, C12 1.366, H22 1.079
C12: C11 1.366, S13 1.709, H23 1.077
S13: C9 1.721, C12 1.709

Double bond: O1=C2
Aromatic bonds: C9:C10, C9:S13, C10:C11, C11:C12, C12:S13

SMILES: O=C(OCCO)OCc1cccs1


atom	x (Å)	y (Å)	z (Å)
C1	-2.795	0.444	-1.852
C2	-1.910	0.206	-0.876
C3	-1.538	1.226	0.090
C4	-0.658	1.096	1.099
C5	-0.439	2.194	2.080
Cl6	1.222	2.864	1.890
C7	0.088	-0.169	1.404
O8	0.039	-0.631	2.527
C9	0.919	-0.820	0.349
C10	1.377	-0.128	-0.767
C11	2.188	-0.799	-1.675
N12	2.543	-2.079	-1.546
C13	2.096	-2.731	-0.467
C14	1.297	-2.151	0.506
H15	-3.263	1.414	-1.958
H16	-3.069	-0.322	-2.561
H17	-1.462	-0.775	-0.791
H18	-2.060	2.173	-0.002
H19	-1.129	3.016	1.929
H20	-0.499	1.825	3.100
H21	1.120	0.910	-0.922
H22	2.570	-0.286	-2.548
H23	2.397	-3.767	-0.382
H24	0.969	-2.707	1.372

Bonds of each atom but hydrogen, with their lengths:
C1: C2 1.339, H15 1.082, H16 1.079
C2: C1 1.339, C3 1.453, H17 1.082
C3: C2 1.453, C4 1.345, H18 1.085
C4: C3 1.345, C5 1.489, C7 1.500
C5: C4 1.489, Cl6 1.801, H19 1.084, H20 1.086
Cl6: C5 1.801
C7: C4 1.500, O8 1.215, C9 1.492
O8: C7 1.215
C9: C7 1.492, C10 1.391, C14 1.393
C10: C9 1.391, C11 1.390, H21 1.081
C11: C10 1.390, N12 1.335, H22 1.082
N12: C11 1.335, C13 1.338
C13: N12 1.338, C14 1.386, H23 1.082
C14: C9 1.393, C13 1.386, H24 1.080

Double bonds: C1=C2, C3=C4, C7=O8
Aromatic bonds: C9:C10, C9:C14, C10:C11, C11:N12, N12:C13, C13:C14

SMILES: C=C/C=C(/CCl)C(=O)c1ccncc1


atom	x (Å)	y (Å)	z (Å)
C1	-0.040	3.537	1.141
C2	-0.361	3.199	0.029
C3	-0.787	2.720	-1.284
C4	-1.193	1.238	-1.226
N5	-2.197	0.914	-0.223
C6	0.064	0.384	-1.060
O7	1.084	0.628	-1.689
N8	-0.049	-0.651	-0.211
C9	1.051	-1.538	0.014
C10	0.689	-2.571	1.057
C11	1.759	-3.572	1.394
O12	-0.403	-2.581	1.578
H13	0.262	3.858	2.107
H14	-1.637	3.311	-1.627
H15	0.025	2.834	-2.000
H16	-1.595	0.968	-2.203
H17	-3.116	1.193	-0.538
H18	-2.006	1.426	0.631
H19	-0.923	-0.811	0.266
H20	1.345	-2.052	-0.907
H21	1.938	-0.989	0.343
H22	2.645	-3.059	1.769
H23	2.057	-4.116	0.498
H24	1.389	-4.266	2.142

Bonds of each atom but hydrogen, with their lengths:
C1: C2 1.206, H13 1.062
C2: C1 1.206, C3 1.461
C3: C2 1.461, C4 1.538, H14 1.091, H15 1.089
C4: C3 1.538, N5 1.456, C6 1.529, H16 1.090
N5: C4 1.456, H17 1.011, H18 1.014
C6: C4 1.529, O7 1.223, N8 1.343
O7: C6 1.223
N8: C6 1.343, C9 1.431, H19 1.008
C9: N8 1.431, C10 1.512, H20 1.095, H21 1.094
C10: C9 1.512, C11 1.503, O12 1.210
C11: C10 1.503, H22 1.090, H23 1.090, H24 1.085
O12: C10 1.210

Double bonds: C6=O7, C10=O12
Triple bond: C1#C2

SMILES: C#CC[C@H](N)C(=O)NCC(C)=O


atom	x (Å)	y (Å)	z (Å)
O1	1.813	-2.069	-2.105
C2	1.127	-1.089	-1.956
C3	1.422	0.001	-0.944
C4	2.497	0.886	-1.553
O5	2.370	2.072	-1.720
C6	0.178	0.770	-0.537
C7	-0.802	-0.101	0.218
C8	-0.395	-0.640	1.611
C9	-1.853	-0.420	2.068
C10	-2.025	0.563	0.889
H11	0.241	-0.912	-2.595
H12	1.892	-0.499	-0.091
H13	3.421	0.360	-1.845
H14	0.471	1.619	0.083
H15	-0.291	1.194	-1.429
H16	-1.141	-0.934	-0.405
H17	0.019	-1.644	1.675
H18	0.281	0.060	2.106
H19	-2.452	-1.318	1.923
H20	-2.018	-0.041	3.074
H21	-1.785	1.584	1.189
H22	-2.969	0.562	0.349

Bonds of each atom but hydrogen, with their lengths:
O1: C2 1.205
C2: O1 1.205, C3 1.516, H11 1.107
C3: C2 1.516, C4 1.520, C6 1.518, H12 1.095
C4: C3 1.520, O5 1.204, H13 1.103
O5: C4 1.204
C6: C3 1.518, C7 1.513, H14 1.091, H15 1.093
C7: C6 1.513, C8 1.548, C10 1.545, H16 1.094
C8: C7 1.548, C9 1.544, H17 1.088, H18 1.092
C9: C8 1.544, C10 1.545, H19 1.089, H20 1.088
C10: C7 1.545, C9 1.545, H21 1.091, H22 1.088

Double bonds: O1=C2, C4=O5

SMILES: O=CC(C=O)CC1CCC1


atom	x (Å)	y (Å)	z (Å)
O1	2.861	0.748	2.299
C2	1.692	0.680	2.023
N3	0.762	-0.130	2.649
C4	-0.535	0.038	2.198
O5	-1.487	-0.598	2.574
C6	-0.527	1.183	1.195
C7	-1.423	0.921	-0.019
C8	-0.921	-0.183	-0.910
C9	-0.176	0.114	-2.052
C10	0.320	-0.901	-2.864
C11	0.076	-2.230	-2.541
C12	-0.668	-2.538	-1.407
C13	-1.164	-1.522	-0.597
C14	0.959	1.414	0.913
S15	1.383	3.169	0.846
H16	1.007	-0.781	3.378
H17	-0.926	2.042	1.743
H18	-2.419	0.680	0.354
H19	-1.501	1.847	-0.592
H20	0.008	1.149	-2.313
H21	0.891	-0.652	-3.747
H22	0.457	-3.021	-3.171
H23	-0.869	-3.570	-1.155
H24	-1.749	-1.765	0.280
H25	1.246	0.928	-0.022
H26	2.704	2.976	0.941

Bonds of each atom but hydrogen, with their lengths:
O1: C2 1.203
C2: O1 1.203, N3 1.383, C14 1.519
N3: C2 1.383, C4 1.383, H16 1.008
C4: N3 1.383, O5 1.205, C6 1.522
O5: C4 1.205
C6: C4 1.522, C7 1.531, C14 1.530, H17 1.094
C7: C6 1.531, C8 1.505, H18 1.091, H19 1.092
C8: C7 1.505, C9 1.395, C13 1.396
C9: C8 1.395, C10 1.391, H20 1.083
C10: C9 1.391, C11 1.389, H21 1.081
C11: C10 1.389, C12 1.391, H22 1.081
C12: C11 1.391, C13 1.391, H23 1.081
C13: C8 1.396, C12 1.391, H24 1.082
C14: C2 1.519, C6 1.530, S15 1.807, H25 1.092
S15: C14 1.807, H26 1.338

Double bonds: O1=C2, C4=O5
Aromatic bonds: C8:C9, C8:C13, C9:C10, C10:C11, C11:C12, C12:C13

SMILES: O=C1NC(=O)[C@H](Cc2ccccc2)[C@H]1S


atom	x (Å)	y (Å)	z (Å)
O1	1.837	-2.003	0.624
N2	2.349	-0.946	0.251
O3	3.322	-0.421	0.789
Si4	1.659	-0.124	-1.256
C5	-0.133	-0.611	-1.320
C6	-0.876	0.014	-0.194
C7	-1.109	-0.351	1.092
C8	-1.835	0.731	1.691
C9	-1.977	1.668	0.727
O10	-1.393	1.253	-0.434
H11	2.482	-0.677	-2.341
H12	1.877	1.309	-1.047
H13	-0.194	-1.697	-1.255
H14	-0.569	-0.303	-2.272
H15	-0.798	-1.273	1.551
H16	-2.198	0.796	2.701
H17	-2.445	2.634	0.694

Bonds of each atom but hydrogen, with their lengths:
O1: N2 1.232
N2: O1 1.232, O3 1.230, Si4 1.850
O3: N2 1.230
Si4: N2 1.850, C5 1.858, H11 1.470, H12 1.464
C5: Si4 1.858, C6 1.487, H13 1.090, H14 1.091
C6: C5 1.487, C7 1.357, O10 1.364
C7: C6 1.357, C8 1.434, H15 1.076
C8: C7 1.434, C9 1.352, H16 1.075
C9: C8 1.352, O10 1.364, H17 1.074
O10: C6 1.364, C9 1.364

Double bond: O1=N2
Aromatic bonds: C6:C7, C6:O10, C7:C8, C8:C9, C9:O10

SMILES: O=[N+]([O-])[SiH2]Cc1ccco1